Heats of reaction (computed, gas phase, 298.15 K, machine-learned potential, ±0.02 eV)

reaction: heat of reaction (eV), Gibbs energy of reaction (eV)
C#Cc1cccnc1N + C ⇌ C#C + Cc1cccnc1N: 0.394, 0.396
C#Cc1cccnc1S + [H][H] ⇌ C=Cc1cccnc1S: -1.765, -1.380
C#Cc1ncccc1F + [H][H] ⇌ C=Cc1ncccc1F: -1.952, -1.565